Relaxed molecules, calculated positions (Å). Atoms in no particular order

| atom | x (Å) | y (Å) | z (Å) |
| --- | --- | --- | --- |
| N1 | 2.243 | 1.548 | 0.949 |
| H2 | -0.353 | 1.360 | -1.189 |
| N3 | -1.240 | -0.845 | -2.029 |
| C4 | 0.281 | 1.064 | -0.368 |
| H5 | 1.700 | 2.629 | -0.711 |
| C6 | -0.048 | -0.009 | 0.459 |
| H7 | -0.254 | -0.646 | -2.056 |
| H8 | -1.609 | -1.191 | 1.113 |
| C9 | -1.836 | -1.172 | -0.858 |
| H10 | 2.552 | 0.344 | 2.587 |
| H11 | -1.652 | -1.268 | -2.840 |
| C12 | 1.431 | 1.791 | -0.080 |
| N13 | -1.193 | -0.795 | 0.287 |
| C14 | 1.897 | 0.533 | 1.746 |
| H15 | 0.569 | -1.085 | 2.223 |
| C16 | 0.783 | -0.267 | 1.548 |
| S17 | -3.274 | -1.989 | -0.784 |

Bonds of each atom but hydrogen, with their lengths:
N1: C12 1.333, C14 1.336
N3: H7 1.006, C9 1.354, H11 1.003
C4: H2 1.079, C6 1.394, C12 1.391
C6: C4 1.394, N13 1.399, C16 1.394
C9: N3 1.354, N13 1.366, S17 1.656
C12: N1 1.333, C4 1.391, H5 1.083
N13: C6 1.399, H8 1.006, C9 1.366
C14: N1 1.336, H10 1.083, C16 1.386
C16: C6 1.394, C14 1.386, H15 1.082
S17: C9 1.656

Double bond: C9=S17
Aromatic bonds: N1:C12, N1:C14, C4:C6, C4:C12, C6:C16, C14:C16

SMILES: NC(=S)Nc1ccncc1

Atoms in the order of the SMILES: N3, C9, S17, N13, C6, C4, C12, N1, C14, C16


| atom | x (Å) | y (Å) | z (Å) |
| --- | --- | --- | --- |
| H1 | 1.312 | 2.869 | -2.236 |
| H2 | 3.694 | 1.463 | -2.244 |
| C3 | 2.125 | 0.522 | -0.997 |
| H4 | -0.383 | 1.675 | -0.815 |
| H5 | -0.748 | 0.762 | 3.376 |
| C6 | -4.034 | -1.157 | 2.393 |
| C7 | -0.468 | -1.414 | 0.217 |
| H8 | -3.825 | -2.229 | 2.392 |
| C9 | -0.659 | 0.159 | 2.484 |
| C10 | 3.505 | 0.577 | -1.611 |
| H11 | 1.392 | 0.632 | 2.142 |
| H12 | 2.787 | -0.828 | 0.531 |
| O13 | -2.901 | -0.416 | 2.797 |
| C14 | -1.680 | -1.349 | 0.907 |
| H15 | 1.089 | -0.163 | -2.803 |
| C16 | 0.799 | 2.023 | -2.670 |
| H17 | -1.094 | 0.912 | -2.304 |
| H18 | 2.041 | 1.414 | -0.361 |
| C19 | 1.103 | 0.662 | -2.100 |
| H20 | -4.372 | -0.854 | 1.401 |
| H21 | -0.406 | -2.032 | -0.670 |
| H22 | 0.613 | 2.100 | -3.729 |
| H23 | -2.526 | -1.915 | 0.549 |
| H24 | 1.964 | -1.607 | -0.797 |
| O25 | 4.357 | -0.265 | -1.465 |
| C26 | -0.218 | 1.315 | -1.819 |
| C27 | 0.533 | 0.078 | 1.785 |
| C28 | 0.650 | -0.707 | 0.634 |
| C29 | -1.776 | -0.555 | 2.044 |
| H30 | -4.809 | -0.941 | 3.121 |
| C31 | 1.936 | -0.733 | -0.145 |

Bonds of each atom but hydrogen, with their lengths:
C3: C10 1.511, H18 1.099, C19 1.510, C31 1.529
C6: H8 1.092, O13 1.413, H20 1.091, H30 1.085
C7: C14 1.396, H21 1.083, C28 1.387
C9: H5 1.080, C27 1.384, C29 1.397
C10: H2 1.105, C3 1.511, O25 1.207
O13: C6 1.413, C29 1.361
C14: C7 1.396, H23 1.079, C29 1.390
C16: H1 1.080, C19 1.507, H22 1.078, C26 1.503
C19: C3 1.510, H15 1.084, C16 1.507, C26 1.500
O25: C10 1.207
C26: H4 1.079, C16 1.503, H17 1.079, C19 1.500
C27: C9 1.384, H11 1.083, C28 1.398
C28: C7 1.387, C27 1.398, C31 1.504
C29: C9 1.397, O13 1.361, C14 1.390
C31: C3 1.529, H12 1.091, H24 1.091, C28 1.504

Double bond: C10=O25
Aromatic bonds: C7:C14, C7:C28, C9:C27, C9:C29, C14:C29, C27:C28

SMILES: COc1ccc(C[C@@H](C=O)C2CC2)cc1

Atoms in the order of the SMILES: C6, O13, C29, C14, C7, C28, C31, C3, C10, O25, C19, C16, C26, C27, C9


| atom | x (Å) | y (Å) | z (Å) |
| --- | --- | --- | --- |
| H1 | -1.904 | 1.401 | 3.461 |
| O2 | -0.297 | 2.647 | 3.803 |
| C3 | -0.338 | -0.183 | 0.029 |
| F4 | 1.966 | -1.143 | -4.260 |
| O5 | 0.421 | 1.482 | 4.272 |
| C6 | 1.225 | -1.991 | -3.538 |
| C7 | -0.790 | 1.671 | 1.645 |
| H8 | 1.144 | 1.439 | 3.635 |
| C9 | 0.702 | -1.354 | -2.286 |
| H10 | 0.445 | -3.228 | -1.275 |
| C11 | -1.329 | 2.170 | 2.945 |
| H12 | -0.481 | -2.193 | 0.766 |
| H13 | -0.092 | 1.677 | -1.026 |
| F14 | 0.231 | -2.413 | -4.334 |
| H15 | -1.955 | 3.051 | 2.800 |
| C16 | 0.551 | 0.027 | -2.214 |
| F17 | 1.985 | -3.059 | -3.272 |
| H18 | -0.292 | 2.403 | 1.020 |
| C19 | 0.326 | -2.157 | -1.215 |
| H20 | -1.331 | -0.316 | 1.956 |
| C21 | 0.033 | 0.605 | -1.065 |
| H22 | 0.838 | 0.645 | -3.051 |
| C23 | -0.862 | 0.388 | 1.276 |
| C24 | -0.193 | -1.570 | -0.070 |

Bonds of each atom but hydrogen, with their lengths:
O2: O5 1.447, C11 1.424
C3: C21 1.398, C23 1.468, C24 1.398
F4: C6 1.338
O5: O2 1.447, H8 0.965
C6: F4 1.338, C9 1.499, F14 1.342, F17 1.338
C7: C11 1.493, H18 1.084, C23 1.337
C9: C6 1.499, C16 1.391, C19 1.390
C11: H1 1.090, O2 1.424, C7 1.493, H15 1.090
F14: C6 1.342
C16: C9 1.391, C21 1.387, H22 1.079
F17: C6 1.338
C19: C9 1.390, H10 1.079, C24 1.387
C21: C3 1.398, H13 1.080, C16 1.387
C23: C3 1.468, C7 1.337, H20 1.085
C24: C3 1.398, H12 1.082, C19 1.387

Double bond: C7=C23
Aromatic bonds: C3:C21, C3:C24, C9:C16, C9:C19, C16:C21, C19:C24

SMILES: OOC/C=C/c1ccc(C(F)(F)F)cc1

Atoms in the order of the SMILES: O5, O2, C11, C7, C23, C3, C24, C19, C9, C6, F14, F17, F4, C16, C21


| atom | x (Å) | y (Å) | z (Å) |
| --- | --- | --- | --- |
| H1 | 1.005 | -0.335 | 1.467 |
| H2 | -1.065 | 1.906 | -2.010 |
| H3 | 0.371 | -3.254 | -0.885 |
| H4 | 1.036 | 3.132 | -0.524 |
| H5 | 1.612 | -2.568 | 0.186 |
| H6 | 1.785 | 2.277 | 0.826 |
| H7 | 0.051 | 2.660 | 0.878 |
| C8 | 0.876 | 2.362 | 0.230 |
| B9 | -0.418 | -1.634 | 0.390 |
| H10 | -1.569 | 0.242 | -1.712 |
| H11 | -0.660 | 0.319 | 1.470 |
| P12 | 0.539 | 0.760 | -0.601 |
| C13 | 0.078 | -0.247 | 0.896 |
| C14 | 0.556 | -2.817 | 0.098 |
| H15 | -1.586 | -1.793 | 0.182 |
| C16 | -1.141 | 1.130 | -1.248 |
| H17 | 0.333 | -3.618 | 0.813 |
| H18 | -1.811 | 1.473 | -0.457 |

Bonds of each atom but hydrogen, with their lengths:
C8: H4 1.090, H6 1.090, H7 1.091, P12 1.836
B9: C13 1.558, C14 1.560, H15 1.197
P12: C8 1.836, C13 1.862, C16 1.838
C13: H1 1.092, B9 1.558, H11 1.093, P12 1.862
C14: H3 1.092, H5 1.089, B9 1.560, H17 1.097
C16: H2 1.090, H10 1.090, P12 1.838, H18 1.092

SMILES: CBCP(C)C

Atoms in the order of the SMILES: C14, B9, C13, P12, C16, C8


| atom | x (Å) | y (Å) | z (Å) |
| --- | --- | --- | --- |
| O1 | 1.924 | 0.491 | -1.482 |
| C2 | 0.157 | 1.032 | 0.633 |
| O3 | 3.438 | -0.435 | -0.116 |
| S4 | -2.897 | -2.385 | -0.846 |
| H5 | -0.300 | 1.450 | 1.533 |
| C6 | 1.587 | 0.619 | 0.901 |
| C7 | 2.294 | 0.228 | -0.367 |
| C8 | -0.698 | -0.133 | 0.179 |
| O9 | -0.247 | -1.272 | 0.183 |
| H10 | -1.613 | -2.474 | -0.452 |
| H11 | -3.975 | -0.290 | -0.923 |
| H12 | 0.113 | 1.807 | -0.134 |
| C13 | -3.000 | -0.674 | -0.652 |
| C14 | -2.062 | 0.200 | -0.229 |
| H15 | 2.150 | 1.442 | 1.344 |
| H16 | 3.831 | -0.632 | -0.976 |
| H17 | -2.338 | 1.246 | -0.190 |
| H18 | 1.638 | -0.218 | 1.594 |

Bonds of each atom but hydrogen, with their lengths:
O1: C7 1.204
C2: H5 1.093, C6 1.512, C8 1.515, H12 1.091
O3: C7 1.346, H16 0.966
S4: H10 1.346, C13 1.725
C6: C2 1.512, C7 1.504, H15 1.091, H18 1.088
C7: O1 1.204, O3 1.346, C6 1.504
C8: C2 1.515, O9 1.225, C14 1.462
O9: C8 1.225
C13: S4 1.725, H11 1.082, C14 1.350
C14: C8 1.462, C13 1.350, H17 1.083

Double bonds: O1=C7, C8=O9, C13=C14

SMILES: O=C(O)CCC(=O)/C=C\S

Atoms in the order of the SMILES: O1, C7, O3, C6, C2, C8, O9, C14, C13, S4


| atom | x (Å) | y (Å) | z (Å) |
| --- | --- | --- | --- |
| H1 | 1.463 | 1.570 | 1.467 |
| H2 | -0.858 | 1.718 | -2.064 |
| C3 | -4.378 | -0.661 | -0.923 |
| H4 | -4.279 | 1.538 | -0.650 |
| H5 | 2.178 | -1.844 | 1.930 |
| C6 | 4.965 | -0.658 | -0.535 |
| C7 | -2.419 | 0.573 | -1.138 |
| C8 | -3.759 | 0.618 | -0.872 |
| O9 | -0.701 | 2.323 | 1.054 |
| C10 | 0.688 | -0.359 | 1.917 |
| C11 | 2.620 | 0.158 | 0.430 |
| H12 | 0.690 | -2.162 | 2.988 |
| H13 | -3.679 | -2.707 | -1.327 |
| C14 | 1.215 | -1.519 | 2.297 |
| C15 | -3.490 | -1.652 | -1.226 |
| H16 | 4.945 | -1.725 | -0.751 |
| C17 | 3.681 | -0.214 | -0.001 |
| H18 | -0.274 | -0.032 | 2.291 |
| O19 | 0.458 | 0.821 | -0.165 |
| H20 | 5.198 | -0.127 | -1.456 |
| S21 | -1.905 | -1.041 | -1.441 |
| C22 | -0.545 | 1.691 | 0.042 |
| H23 | 5.763 | -0.467 | 0.179 |
| H24 | -5.428 | -0.835 | -0.745 |
| H25 | -2.029 | 2.656 | -1.112 |
| C26 | -1.462 | 1.729 | -1.158 |
| C27 | 1.343 | 0.607 | 0.970 |

Bonds of each atom but hydrogen, with their lengths:
C3: C8 1.422, C15 1.365, H24 1.079
C6: H16 1.089, C17 1.460, H20 1.088, H23 1.088
C7: C8 1.367, S21 1.721, C26 1.501
C8: C3 1.422, H4 1.080, C7 1.367
O9: C22 1.203
C10: C14 1.330, H18 1.083, C27 1.503
C11: C17 1.204, C27 1.457
C14: H5 1.081, C10 1.330, H12 1.080
C15: C3 1.365, H13 1.077, S21 1.712
C17: C6 1.460, C11 1.204
O19: C22 1.344, C27 1.455
S21: C7 1.721, C15 1.712
C22: O9 1.203, O19 1.344, C26 1.511
C26: H2 1.089, C7 1.501, C22 1.511, H25 1.088
C27: H1 1.090, C10 1.503, C11 1.457, O19 1.455

Double bonds: O9=C22, C10=C14
Triple bond: C11#C17
Aromatic bonds: C3:C8, C3:C15, C7:C8, C7:S21, C15:S21

SMILES: C=C[C@@H](C#CC)OC(=O)Cc1cccs1

Atoms in the order of the SMILES: C14, C10, C27, C11, C17, C6, O19, C22, O9, C26, C7, C8, C3, C15, S21


| atom | x (Å) | y (Å) | z (Å) |
| --- | --- | --- | --- |
| H1 | 0.508 | 2.216 | 1.927 |
| C2 | 0.242 | 1.924 | 0.923 |
| H3 | 0.782 | -0.189 | 1.288 |
| S4 | 1.295 | 2.096 | -1.668 |
| C5 | -1.854 | -1.138 | 0.799 |
| H6 | -1.206 | -1.755 | 1.425 |
| H7 | -2.616 | -1.771 | 0.346 |
| H8 | -0.573 | 2.475 | 0.478 |
| H9 | 2.335 | 1.454 | 0.437 |
| C10 | 1.346 | 1.492 | 0.006 |
| H11 | -0.628 | -2.383 | -1.689 |
| H12 | 1.898 | 1.051 | -2.247 |
| C13 | 0.363 | 0.470 | 0.534 |
| H14 | 0.562 | -2.234 | -0.381 |
| C15 | 0.044 | -1.695 | -1.175 |
| P16 | -0.918 | -0.270 | -0.526 |
| H17 | 0.776 | -1.339 | -1.899 |
| H18 | -2.357 | -0.402 | 1.425 |

Bonds of each atom but hydrogen, with their lengths:
C2: H1 1.079, H8 1.080, C10 1.499, C13 1.510
S4: C10 1.780, H12 1.338
C5: H6 1.092, H7 1.089, P16 1.840, H18 1.089
C10: C2 1.499, S4 1.780, H9 1.080, C13 1.513
C13: C2 1.510, H3 1.086, C10 1.513, P16 1.820
C15: H11 1.090, H14 1.091, P16 1.838, H17 1.089
P16: C5 1.840, C13 1.820, C15 1.838

SMILES: CP(C)[C@@H]1C[C@@H]1S

Atoms in the order of the SMILES: C5, P16, C15, C13, C2, C10, S4


| atom | x (Å) | y (Å) | z (Å) |
| --- | --- | --- | --- |
| H1 | 1.249 | -1.596 | -2.585 |
| C2 | 0.663 | 2.720 | 0.172 |
| C3 | -0.120 | 1.480 | -0.179 |
| H4 | 1.411 | -1.904 | -0.112 |
| C5 | 0.171 | 3.936 | -0.572 |
| O6 | 0.060 | 5.017 | -0.049 |
| C7 | -0.631 | -1.469 | 1.707 |
| H8 | -0.502 | -1.522 | 3.799 |
| H9 | -1.077 | -2.453 | 1.636 |
| C10 | -0.408 | -0.806 | 0.383 |
| O11 | 0.237 | 0.464 | 0.615 |
| H12 | 1.706 | 2.541 | -0.105 |
| H13 | 0.267 | -3.641 | -1.490 |
| O14 | -0.948 | 1.422 | -1.052 |
| H15 | -1.315 | -2.761 | -1.295 |
| C16 | -0.239 | -2.697 | -1.357 |
| H17 | -0.067 | 3.786 | -1.634 |
| H18 | 0.638 | 2.900 | 1.244 |
| C19 | 0.442 | -1.650 | -0.521 |
| C20 | 0.344 | -1.476 | -2.009 |
| H21 | 0.139 | 0.014 | 2.989 |
| H22 | -1.365 | -0.614 | -0.105 |
| H23 | -0.343 | -0.726 | -2.373 |
| C24 | -0.312 | -0.962 | 2.895 |

Bonds of each atom but hydrogen, with their lengths:
C2: C3 1.508, C5 1.508, H12 1.094, H18 1.087
C3: C2 1.508, O11 1.338, O14 1.205
C5: C2 1.508, O6 1.206, H17 1.099
O6: C5 1.206
C7: H9 1.083, C10 1.497, C24 1.330
C10: C7 1.497, O11 1.443, C19 1.501, H22 1.091
O11: C3 1.338, C10 1.443
O14: C3 1.205
C16: H13 1.079, H15 1.080, C19 1.503, C20 1.502
C19: H4 1.082, C10 1.501, C16 1.503, C20 1.501
C20: H1 1.079, C16 1.502, C19 1.501, H23 1.080
C24: C7 1.330, H8 1.080, H21 1.079

Double bonds: C3=O14, C5=O6, C7=C24

SMILES: C=C[C@@H](OC(=O)CC=O)C1CC1

Atoms in the order of the SMILES: C24, C7, C10, O11, C3, O14, C2, C5, O6, C19, C20, C16